Geometry and vibrations of CC(C)(C)[C@@H]1O[C@@H](F)[C@@H](CN)[C@@H]1CO, C10H20FNO2 (computed, isolated molecules, Å, at the energy minimum)

34
CC(C)(C)[C@@H]1O[C@@H](F)[C@@H](CN)[C@@H]1CO C10H20FNO2
C 0.201 1.008 1.959
C -1.070 0.244 1.597
C -2.201 1.226 1.285
C -1.504 -0.586 2.810
C -0.859 -0.745 0.433
O 0.087 -1.746 0.888
C 1.130 -1.881 0.012
F 0.888 -2.956 -0.848
C 1.196 -0.611 -0.812
C 2.000 -0.789 -2.090
N 2.335 0.514 -2.677
C -0.302 -0.301 -0.942
C -0.678 1.078 -1.470
O -0.366 1.221 -2.837
H 0.017 1.626 2.839
H 1.012 0.321 2.200
H 0.526 1.669 1.156
H -2.515 1.716 2.207
H -3.071 0.708 0.874
H -1.903 2.003 0.586
H -0.744 -1.314 3.086
H -1.682 0.073 3.660
H -2.430 -1.123 2.600
H -1.813 -1.256 0.281
H 2.032 -2.143 0.562
H 1.680 0.150 -0.191
H 2.890 -1.387 -1.868
H 1.410 -1.346 -2.815
H 2.967 1.020 -2.068
H 2.819 0.388 -3.556
H -0.700 -1.011 -1.672
H -1.754 1.214 -1.393
H -0.200 1.866 -0.878
H 0.602 1.153 -2.916

Vibrational wavenumbers, cm⁻¹: 67, 75, 105, 134, 152, 190, 206, 238, 242, 255, 262, 282, 286, 306, 311, 346, 369, 376, 392, 420, 464, 489, 568, 594, 728, 764, 780, 803, 836, 881, 894, 938, 950, 955, 962, 967, 993, 1028, 1044, 1052, 1059, 1093, 1103, 1119, 1142, 1165, 1180, 1198, 1228, 1252, 1260, 1287, 1300, 1316, 1332, 1348, 1354, 1373, 1380, 1390, 1400, 1406, 1415, 1420, 1434, 1440, 1486, 1494, 1498, 1511, 1513, 1514, 1518, 1524, 1535, 1657, 3003, 3010, 3026, 3031, 3032, 3033, 3038, 3048, 3098, 3101, 3102, 3104, 3106, 3108, 3117, 3138, 3142, 3500, 3532, 3585
Zero-point energy: 190.4 kcal/mol
Entropy at 298.15 K (vibrations below 60 cm^-1 counted as 60): 496.6 J/(mol K)
Rotational constants (GHz): 0.921, 0.544, 0.412